**Geometry (computed, gas phase, Å, at the energy minimum)**

20
C8H9F3
H 2.815 0.610 1.754
C -2.216 -0.018 0.106
H -1.530 0.445 0.799
C 1.979 2.072 0.487
H -3.263 0.149 0.309
F 1.585 2.261 -0.774
H -0.799 0.302 -1.564
H -2.517 0.004 -2.104
C 2.469 0.662 0.722
C 0.550 -1.119 0.240
F 0.952 2.384 1.280
H -2.627 -2.027 -0.690
C -1.772 -0.105 -1.331
H -0.228 -2.736 -0.825
C -1.819 -1.340 -0.481
C -0.547 -2.042 -0.045
H 3.328 0.508 0.070
F 2.959 2.950 0.737
C 1.428 -0.325 0.464
H -0.748 -2.636 0.848

Structure: FC(F)(F)CC#CCC1CC1

43
C15H21N7
C -0.388 2.952 -2.454
N 2.418 -0.547 -0.592
H -4.617 -0.540 0.954
H -1.084 -2.396 -0.309
C 1.397 -0.105 -1.518
H -3.589 -1.599 -1.111
H 1.104 0.923 -4.555
C -1.848 -1.905 0.261
C -1.152 -1.865 3.947
H -0.593 0.855 -2.838
H -1.098 0.753 -0.353
C -0.391 1.582 -0.357
C -1.793 -1.505 1.616
H 2.082 2.062 -3.627
H -2.096 2.751 -1.088
H 4.167 -0.863 1.413
H -2.223 -2.021 3.994
C -3.094 -1.509 -0.160
C 2.115 -0.900 0.694
C 1.390 1.221 -3.547
N 0.839 -1.126 0.988
H -1.123 3.228 -3.209
H -0.644 -2.724 4.385
N -0.775 -1.717 2.552
H 0.403 3.704 -2.469
H -0.905 -0.973 4.526
N 2.044 0.097 -2.827
H -0.804 3.743 -0.451
H 3.327 -0.152 -0.764
H 2.044 -0.753 -3.370
C 0.775 1.261 -1.275
N -2.918 -0.910 2.000
N -3.696 -0.928 0.901
N 2.836 -1.381 2.904
C 3.128 -1.038 1.662
C 0.551 -1.486 2.243
H 0.611 -0.865 -1.531
H 1.343 -1.865 4.238
H 1.599 1.962 -1.084
C 0.216 1.573 -2.652
C -1.012 2.845 -1.030
H -0.097 1.762 0.675
C 1.555 -1.602 3.214

Structure: CN(c1cc[nH]n1)c1cncc(N[C@@H]2NC[C@@H]3CCC[C@H]32)n1

43
C15H21N7
C 2.871 0.880 0.616
H -0.150 -1.519 -4.752
H 0.356 -0.949 7.222
H -2.107 0.235 1.783
H -2.004 -0.204 6.664
C -1.593 -0.711 1.964
H -1.839 2.696 -2.871
N 1.762 0.091 -1.379
H -1.196 -1.006 -2.584
C -1.187 0.954 -1.711
N 0.741 -0.198 0.670
C -1.472 0.993 -4.199
C -0.009 -0.766 6.227
H 1.809 0.867 3.679
N -0.343 -0.508 2.684
H 1.597 -2.232 -3.344
C -0.480 -0.192 -2.412
C -0.145 0.395 -3.773
C -1.992 1.618 -2.871
N -1.278 -0.372 5.996
H -1.396 1.727 -4.999
H 0.694 -1.698 -1.350
C 0.603 -0.870 5.002
C 0.754 -0.013 1.997
H -2.234 -1.342 2.570
H 1.200 -0.491 -5.272
C -0.403 -0.499 4.076
N 1.421 -1.241 -3.303
C 1.814 0.656 2.623
H -2.143 0.200 -4.536
H -1.825 0.634 -0.890
N -1.544 -0.195 4.686
C 1.788 0.245 -0.020
C 0.837 -0.842 -2.012
H 2.642 0.163 -1.863
N 2.864 1.088 1.921
H -3.063 1.452 -2.757
C 0.574 -0.764 -4.424
H -0.450 1.647 -1.307
H 1.610 -1.181 4.799
H 3.721 1.236 0.048
H 0.577 1.204 -3.611
H -1.380 -1.187 1.013

Structure: CN(c1cc[nH]n1)c1cncc(N[C@@H]2NC[C@H]3CCC[C@@H]32)n1

43
C15H21N7
C -1.452 -3.605 -1.450
H -2.072 -0.298 0.788
C 1.815 4.748 4.624
N -0.643 -2.678 -0.665
H 1.042 -0.522 -1.189
H -3.013 -4.042 -3.605
C -0.833 -1.392 -1.332
N 2.239 2.004 2.377
H -1.173 -0.904 -4.737
H 3.415 2.258 0.642
H -0.134 1.848 3.716
H 3.583 0.699 1.449
H 1.440 5.607 5.152
H 0.320 4.129 3.136
C 2.251 3.005 3.349
N 3.028 4.223 4.890
C -1.097 -3.237 -2.898
C -1.610 -0.977 -3.740
H -1.940 -3.471 -4.878
C -0.103 1.397 2.736
C 1.070 1.414 1.952
C -0.667 -1.747 -2.811
H -0.279 -3.866 -3.242
C -0.000 0.197 0.343
H -3.449 -1.729 -2.884
H 0.380 -1.610 -3.082
N -1.197 0.789 2.308
C 3.457 1.765 1.614
C -1.166 0.192 1.115
N 3.317 3.150 4.131
H 3.697 4.528 5.570
H -3.514 -1.614 -4.638
H 4.290 2.147 2.193
H -1.799 0.037 -3.387
H -2.531 -3.459 -1.291
C -2.288 -3.269 -3.864
H -1.212 -4.637 -1.203
H -1.850 -1.003 -1.178
N 1.113 0.802 0.771
N 0.084 -0.373 -0.909
C -2.863 -1.853 -3.798
H -0.922 -2.642 0.308
C 1.270 3.991 3.615

Structure: CN(c1cc[nH]n1)c1cncc(N[C@@H]2NC[C@H]3CCC[C@H]32)n1